**Deprotonation enthalpies, calculated (isolated molecules, 298.15 K, ±0.5 kcal/mol)**

CSCC(=O)NCOC(C)=O

| ion formed | atom | deprotonation enthalpy (kcal/mol) |
| --- | --- | --- |
| CSCC(=O)[N-]COC(C)=O | N | 349.7 |
| CS[CH-]C(=O)NCOC(C)=O | C | 355.1 |
| [CH2-]C(=O)OCNC(=O)CSC | C | 357.4 |

CC(N)(C#N)CCN

| ion formed | atom | deprotonation enthalpy (kcal/mol) |
| --- | --- | --- |
| CC([NH-])(C#N)CCN | N | 372.9 |
| CC(N)(C#N)CC[NH-] | N | 380.5 |

COC(=O)CS(N)(=O)=O

| ion formed | atom | deprotonation enthalpy (kcal/mol) |
| --- | --- | --- |
| COC(=O)[CH-]S(N)(=O)=O | C | 340.9 |
| COC(=O)CS([NH-])(=O)=O | N | 341.3 |

CC(=O)Oc1cc(F)[nH]n1

| ion formed | atom | deprotonation enthalpy (kcal/mol) |
| --- | --- | --- |
| CC(=O)Oc1cc(F)[n-]n1 | N | 334.2 |
| [CH2-]C(=O)Oc1cc(F)[nH]n1 | C | 361.0 |

CC(=O)Oc1ccc(Cl)[nH]1

| ion formed | atom | deprotonation enthalpy (kcal/mol) |
| --- | --- | --- |
| CC(=O)Oc1ccc(Cl)[n-]1 | N | 335.7 |
| [CH2-]C(=O)Oc1ccc(Cl)[nH]1 | C | 353.8 |